## Computed enthalpies of isomers (isolated molecules, 298.15 K)

### C11H19N (±0.9 kJ/mol)

| isomer | relative enthalpy (kJ/mol) |
| --- | --- |
| C1CN[C@@]23CC[C@H]2CCC[C@@H]3C1 | 129.9 |
| C1CN[C@@]23CC[C@H]2CCC[C@H]3C1 | 40.9 |
| C1CN[C@@]23CC[C@@H]2CCC[C@@H]3C1 | 9.4 |
| C1CN[C@@]23CC[C@@H]2CCC[C@H]3C1 | 0.0 |

### C10H19NO (±0.9 kJ/mol)

| isomer | relative enthalpy (kJ/mol) |
| --- | --- |
| C1CCO[C@@H]2NCCC[C@H]2CC1 | 8.9 |
| C1CCO[C@@H]2NCCC[C@@H]2CC1 | 0.0 |

### C8H12O3S (±0.9 kJ/mol)

| isomer | relative enthalpy (kJ/mol) |
| --- | --- |
| OCC[C@@H](O)[C@@H](O)c1cccs1 | 6.2 |
| OCC[C@@H](O)[C@H](O)c1cccs1 | 0.0 |

### C4H4BrN (±0.7 kJ/mol)

| isomer | relative enthalpy (kJ/mol) |
| --- | --- |
| N#CC/C=C\Br | 0.1 |
| N#CC/C=C/Br | 0.0 |

### C4H10O4S2 (±1.9 kJ/mol)

| isomer | relative enthalpy (kJ/mol) |
| --- | --- |
| C[S@@](=O)CCOS(C)(=O)=O | 72.9 |
| C[C@@H](OS(C)(=O)=O)[S@](C)=O | 68.2 |
| CO[C@@](O)(CS)S(C)(=O)=O | 47.6 |
| CSCC(O)(O)S(C)(=O)=O | 0.0 |

### C7H13NO (±1.7 kJ/mol)

| isomer | relative enthalpy (kJ/mol) |
| --- | --- |
| C=C[C@@H]1C[C@H](CN)CO1 | 53.2 |
| C1C[C@@H]2CCOC[C@@H]2N1 | 0.0 |

### C10H13NO (±0.9 kJ/mol)

| isomer | relative enthalpy (kJ/mol) |
| --- | --- |
| CC/C(O)=C\c1ccc(N)cc1 | 8.6 |
| CC/C(O)=C/c1ccc(N)cc1 | 0.0 |

### C17H30N2O2SSi (±1.4 kJ/mol)

| isomer | relative enthalpy (kJ/mol) |
| --- | --- |
| C[Si](C)(C)N1CCCCC[C@@H]1O[C@H](CN[C@@H]1CS1)c1ccoc1 | 28.7 |
| C[Si](C)(C)N1CCCCC[C@@H]1O[C@H](CN[C@H]1CS1)c1ccoc1 | 11.8 |
| C[Si](C)(C)N1CCCCC[C@@H]1O[C@@H](CN[C@H]1CS1)c1ccoc1 | 0.6 |
| C[Si](C)(C)N1CCCCC[C@@H]1O[C@@H](CN[C@@H]1CS1)c1ccoc1 | 0.0 |